**Bonds broken and formed (calculated, isolated molecules, 298.15 K, bond dissociation enthalpies in kJ/mol, ±2 kJ/mol)**

COc1cc(C(C)C)n[nH]1 + chloromethane (CCl) -> methane (C) + COc1cc(C(C)(C)Cl)n[nH]1; broken H-C in COc1cc(C(C)C)n[nH]1 363.8, C-Cl in chloromethane (CCl) 349.7; formed H-C in methane (C) 438.0, C-Cl in COc1cc(C(C)(C)Cl)n[nH]1 309.3; ΔH 713.5 - 747.3 = -33.8 kJ/mol

COc1cc(C)[nH]n1 + water (O) -> methanol (CO) + COc1cc[nH]n1; broken C-C in COc1cc(C)[nH]n1 464.6, O-H in water (O) 496.4; formed C-O in methanol (CO) 384.1, C-H in COc1cc[nH]n1 498.5; ΔH 961.0 - 882.6 = 78.4 kJ/mol